**Conformers, calculated (gas phase, atoms numbered as in the SMILES, hydrogens last, ±0.4 kJ/mol)**

N#Cc1ccc(OC(F)(F)F)c2ccc(/C=N/O)cc12

conformer	shape	relative energy (kJ/mol)
1	C5-C6-O7-C8 0°; C6-O7-C8-F9 -61°; C14-C15-C16-N17 0°; C16-N17-O18-H26 -180°	0.00
2	C5-C6-O7-C8 -77°; C6-O7-C8-F9 -53°; C14-C15-C16-N17 1°; C16-N17-O18-H26 -180°	0.79
3	C5-C6-O7-C8 1°; C6-O7-C8-F9 60°; C14-C15-C16-N17 180°; C16-N17-O18-H26 180°	5.30
4	C5-C6-O7-C8 -77°; C6-O7-C8-F9 -53°; C14-C15-C16-N17 -179°; C16-N17-O18-H26 -180°	6.08

N#Cc1ccc(OC(F)(F)F)c2ccc(/C=N\O)cc12

conformer	shape	relative energy (kJ/mol)
1	C5-C6-O7-C8 1°; C6-O7-C8-F9 -62°; C14-C15-C16-N17 -180°; C16-N17-O18-H26 -180°	0.00
2	C5-C6-O7-C8 -2°; C6-O7-C8-F9 -60°; C14-C15-C16-N17 -1°; C16-N17-O18-H26 -180°	0.23
3	C5-C6-O7-C8 -79°; C6-O7-C8-F9 -55°; C14-C15-C16-N17 -180°; C16-N17-O18-H26 -180°	0.67
4	C5-C6-O7-C8 81°; C6-O7-C8-F9 175°; C14-C15-C16-N17 2°; C16-N17-O18-H26 180°	1.12

c1ncc2c(n1)C[C@H](CCC[C@H]1CCC[C@H]3CCOC[C@H]13)CCN2

conformer	shape	relative energy (kJ/mol)
1	C7-C8-C9-C10 -60°; C8-C9-C10-C11 -180°; C9-C10-C11-C12 -176°; C10-C11-C12-C13 150°	0.00
2	C7-C8-C9-C10 -44°; C8-C9-C10-C11 -63°; C9-C10-C11-C12 -171°; C10-C11-C12-C13 73°	2.98
3	C7-C8-C9-C10 -45°; C8-C9-C10-C11 -64°; C9-C10-C11-C12 -167°; C10-C11-C12-C13 -62°	3.97
4	C7-C8-C9-C10 162°; C8-C9-C10-C11 173°; C9-C10-C11-C12 65°; C10-C11-C12-C13 70°	4.41
5	C7-C8-C9-C10 178°; C8-C9-C10-C11 -175°; C9-C10-C11-C12 71°; C10-C11-C12-C13 -80°	11.90

c1ncc2c(n1)C[C@H](CCC[C@H]1CCC[C@H]3CCOC[C@@H]13)CCN2

conformer	shape	relative energy (kJ/mol)
1	C7-C8-C9-C10 172°; C8-C9-C10-C11 -54°; C9-C10-C11-C12 -55°; C10-C11-C12-C13 178°; C11 on C12 equatorial; C17 on C16 equatorial; C20 on C21 axial; C15 on C16 axial; C12 on C21 equatorial	0.00
2	C7-C8-C9-C10 54°; C8-C9-C10-C11 59°; C9-C10-C11-C12 178°; C10-C11-C12-C13 72°; C11 on C12 equatorial; C17 on C16 equatorial; C20 on C21 axial; C15 on C16 axial; C12 on C21 equatorial	0.37
3	C7-C8-C9-C10 59°; C8-C9-C10-C11 175°; C9-C10-C11-C12 -178°; C10-C11-C12-C13 74°; C11 on C12 equatorial; C17 on C16 equatorial; C20 on C21 axial; C15 on C16 axial; C12 on C21 equatorial	1.09
4	C7-C8-C9-C10 57°; C8-C9-C10-C11 54°; C9-C10-C11-C12 55°; C10-C11-C12-C13 65°; C11 on C12 equatorial; C17 on C16 equatorial; C20 on C21 axial; C15 on C16 axial; C12 on C21 equatorial	1.83
5	C7-C8-C9-C10 -68°; C8-C9-C10-C11 -179°; C9-C10-C11-C12 -175°; C10-C11-C12-C13 179°; C11 on C12 equatorial; C17 on C16 equatorial; C20 on C21 axial; C15 on C16 axial; C12 on C21 equatorial	2.80